**Vibrations of OCCc1ccc(OC[C@]23CCCN[C@H]2CCSCCC3)cc1, C19H29NO2S (computed, isolated molecules, harmonic)**

Frequencies (harmonic, cm-1): 18, 21, 33, 54, 66, 86, 104, 120, 139, 150, 166, 183, 189, 220, 244, 260, 271, 296, 318, 324, 349, 367, 374, 381, 423, 425, 437, 451, 467, 479, 490, 519, 540, 554, 579, 611, 647, 653, 698, 735, 744, 755, 762, 802, 815, 825, 842, 846, 863, 879, 881, 885, 905, 930, 945, 961, 966, 979, 981, 994, 1008, 1025, 1032, 1050, 1055, 1061, 1085, 1092, 1092, 1102, 1129, 1133, 1146, 1179, 1187, 1192, 1193, 1198, 1207, 1226, 1232, 1235, 1246, 1256, 1272, 1280, 1289, 1306, 1313, 1330, 1332, 1344, 1347, 1360, 1363, 1368, 1380, 1383, 1386, 1392, 1393, 1411, 1417, 1425, 1427, 1454, 1461, 1476, 1478, 1484, 1486, 1490, 1491, 1499, 1504, 1509, 1515, 1523, 1553, 1626, 1663, 2998, 3008, 3008, 3014, 3026, 3028, 3031, 3041, 3041, 3046, 3047, 3055, 3061, 3063, 3077, 3081, 3091, 3092, 3094, 3095, 3106, 3110, 3120, 3169, 3174, 3199, 3216, 3529, 3810
Zero-point energy: 288.1 kcal/mol
Entropy at 298.15 K (vibrations below 60 cm^-1 counted as 60): 642.9 J/(mol K)
Rotational constants (GHz): 0.392, 0.118, 0.105